Isomers of C7H8BrF3O2, computed (gas phase, 298.15 K, machine-learned potential, ±2 kJ/mol):

isomer: relative enthalpy (kJ/mol)
O[C@H]1C[C@H]2[C@H](OC(F)(F)F)[C@H]2[C@H]1Br: 0.0
C=C[C@H](OC/C=C/Br)OC(F)(F)F: 78.7